A distorted molecule: computed forces (eV/Å, ±0.009) and positions (Å); atoms in the order of the SMILES, hydrogens last

**CN(C)/C=C/C=[N+]=[N-]**

Energy above the relaxed shape: 1.122 eV

atom Fx Fy Fz x y z
C1 6.497 0.135 3.221 0.565 -1.126 1.983
N2 -0.544 2.145 -4.318 0.866 -0.218 0.998
C3 -0.754 -0.127 1.092 0.697 1.183 1.273
C4 0.466 -1.113 -0.815 0.217 -0.537 -0.226
C5 -0.529 -0.281 -0.392 -0.346 0.239 -1.181
C6 1.604 1.418 3.486 -0.906 -0.301 -2.480
N7 -1.197 2.315 -2.295 -1.545 0.481 -3.236
N8 0.344 -0.897 0.887 -2.030 1.246 -3.957
H9 -0.059 -0.971 -0.254 0.856 -2.099 1.675
H10 -4.453 -0.007 1.878 -0.369 -1.061 2.289
H11 -2.449 -0.891 -1.876 1.378 -0.851 2.894
H12 0.004 -0.252 -0.275 -0.349 1.499 1.439
H13 0.344 0.427 -0.899 1.114 1.775 0.500
H14 0.645 0.044 0.848 1.197 1.448 2.172
H15 0.030 0.266 0.352 0.281 -1.602 -0.486
H16 0.104 0.184 -0.128 -0.508 1.292 -1.012
H17 -0.054 -2.395 -0.511 -0.978 -1.299 -2.677